# Calculated geometry and vibrations of C[C@H]1CNC[C@H]1[C@@](O)(c1ccno1)[Si](C)(C)C, C12H22N2O2Si (gas phase, Å, at the energy minimum)

Frequencies (harmonic, cm-1): 34, 48, 64, 89, 97, 100, 124, 142, 166, 178, 186, 200, 212, 217, 236, 250, 258, 293, 301, 316, 322, 353, 384, 428, 486, 558, 596, 634, 635, 686, 695, 699, 704, 716, 751, 769, 782, 803, 836, 839, 866, 867, 874, 878, 906, 913, 928, 932, 941, 949, 989, 1020, 1030, 1044, 1051, 1074, 1092, 1125, 1175, 1198, 1209, 1227, 1245, 1253, 1269, 1288, 1288, 1296, 1297, 1327, 1356, 1364, 1371, 1402, 1418, 1435, 1449, 1457, 1458, 1464, 1469, 1470, 1478, 1507, 1511, 1520, 1524, 1535, 1628, 2979, 3018, 3026, 3027, 3031, 3032, 3037, 3077, 3087, 3104, 3108, 3108, 3110, 3115, 3118, 3123, 3133, 3138, 3247, 3295, 3541, 3556
Zero-point energy: 208.1 kcal/mol
Entropy at 298.15 K (vibrations below 60 cm^-1 counted as 60): 585.4 J/(mol K)
Rotational constants (GHz): 0.530, 0.460, 0.310

39
C[C@H]1CNC[C@H]1[C@@](O)(c1ccno1)[Si](C)(C)C C12H22N2O2Si
H 1.1495 2.6631 1.8632
C -1.1887 -2.9196 0.3042
O 1.9917 0.4854 -1.3011
H -2.5050 -1.3534 -1.4989
H 1.6954 3.0292 0.2257
C 0.1596 0.0700 0.2211
H -0.8449 -0.8146 1.6152
C -0.5216 -0.8515 -0.8122
N 3.3849 0.6382 -1.3439
Si -0.5166 1.8927 0.2074
C 0.8231 3.0026 0.8794
H -0.2778 -0.4666 -1.8026
H 1.9478 -2.3428 -1.1510
C 2.7106 0.1407 0.7653
H -3.0641 -2.1277 0.7361
H -1.2456 3.4452 -1.5681
H -1.7004 -3.7997 -0.0935
C 1.2524 -2.7693 -0.4285
H 1.5505 -2.4519 0.5680
C 1.6211 0.1849 -0.0429
C -1.9950 2.0371 1.3444
H 0.4447 4.0214 0.9820
C -0.1806 -2.3619 -0.7233
C -2.0337 -0.9244 -0.6053
H -0.4493 -2.7666 -1.7024
H -0.6890 -3.2050 1.2302
C 3.7822 0.4282 -0.1155
C -0.9370 2.3986 -1.5418
N -2.1225 -1.8054 0.5645
H -2.8978 1.5566 0.9704
H -2.5061 0.0326 -0.3997
H 1.3417 -3.8554 -0.4807
H -0.0639 2.2915 -2.1872
O 0.0472 -0.4257 1.5631
H -1.7610 1.6092 2.3193
H -1.7462 1.8033 -1.9663
H 4.8364 0.4904 0.0983
H 2.7304 -0.0743 1.8164
H -2.2225 3.0950 1.4909